# Electron affinities of radicals (calculated, gas phase, 298.15 K, ±0.02 eV)

radical: anion; electron affinity (eV)
[NH]C(=O)CC(=O)C=CCCc1ccccc1: [NH-]C(=O)CC(=O)C=CCCc1ccccc1; 3.418
NC(=O)[CH]C(=O)C=CCCc1ccccc1: NC(=O)[CH-]C(=O)C=CCCc1ccccc1; 2.942
[C]#Cc1cc(C(N)=O)ccn1: [C-]#Cc1cc(C(N)=O)ccn1; 3.655
C#Cc1cc(C([NH])=O)ccn1: C#Cc1cc(C([NH-])=O)ccn1; 3.480
[NH]C1CCN(Cl)CC1: [NH-]C1CCN(Cl)CC1; 1.208